Bonds broken and formed, calculated (gas phase, 298.15 K, bond dissociation enthalpies in kJ/mol, machine-learned potential, ±2 kJ/mol):

CC(C)(S)CO + ClCl -> CC(C)(S)C(O)Cl + Cl: ΔH -143.0 kJ/mol
  broken: C-H in CC(C)(S)CO 397.0, Cl-Cl in ClCl 242.0
  formed: C-Cl in CC(C)(S)C(O)Cl 350.9, H-Cl in Cl 431.1

CC(C)C(C)(C)CCO + CCl -> CC + CC(C)C(C)(Cl)CCO: ΔH -25.3 kJ/mol
  broken: C-C in CC(C)C(C)(C)CCO 350.3, C-Cl in CCl 349.7
  formed: C-C in CC 376.5, C-Cl in CC(C)C(C)(Cl)CCO 348.8